## Bond lengths and angles, computed (isolated molecules, atoms numbered as in the SMILES, hydrogens last)

### CC/N=C/C=C/c1cccs1

bond: length (Å)
- C1-C2: 1.520
- C2-N3: 1.451
- N3=C4: 1.275
- C4-C5: 1.451
- C5=C6: 1.345
- C6-C7: 1.446
- C7:C8: 1.374
- C8:C9: 1.418
- C9:C10: 1.366
- C10:S11: 1.712
- S11:C7: 1.725

angle: value (degrees)
- C1-C2-N3: 109.9
- C2-N3-C4: 117.1
- N3-C4-C5: 121.6
- C4-C5-C6: 121.8
- C5-C6-C7: 126.2
- C6-C7-C8: 126.4
- C6-C7-S11: 123.0
- C8-C7-S11: 110.6
- C7-C8-C9: 113.2
- C8-C9-C10: 112.2
- C9-C10-S11: 111.9
- C10-S11-C7: 92.1

### CN(C)/C=C/C=N/CC(=O)O

bond: length (Å)
- C1-N2: 1.448
- N2-C3: 1.445
- N2-C4: 1.358
- C4=C5: 1.355
- C5-C6: 1.436
- C6=N7: 1.280
- N7-C8: 1.448
- C8-C9: 1.522
- C9=O10: 1.200
- C9-O11: 1.338

angle: value (degrees)
- C1-N2-C3: 116.2
- C1-N2-C4: 118.5
- C3-N2-C4: 118.6
- N2-C4-C5: 127.1
- C4-C5-C6: 119.7
- C5-C6-N7: 122.9
- C6-N7-C8: 117.7
- N7-C8-C9: 110.6
- C8-C9-O10: 123.0
- C8-C9-O11: 114.2
- O10-C9-O11: 122.8

### CN(C)/C=C/C=N\CC(=O)O

bond: length (Å)
- C1-N2: 1.448
- N2-C3: 1.445
- N2-C4: 1.351
- C4=C5: 1.359
- C5-C6: 1.440
- C6=N7: 1.282
- N7-C8: 1.450
- C8-C9: 1.522
- C9=O10: 1.201
- C9-O11: 1.334

angle: value (degrees)
- C1-N2-C3: 117.0
- C1-N2-C4: 119.6
- C3-N2-C4: 119.1
- N2-C4-C5: 127.0
- C4-C5-C6: 119.0
- C5-C6-N7: 127.9
- C6-N7-C8: 118.5
- N7-C8-C9: 110.2
- C8-C9-O10: 122.6
- C8-C9-O11: 114.3
- O10-C9-O11: 123.1

### CN(C)/C=C\C=N\CC(=O)O

bond: length (Å)
- C1-N2: 1.449
- N2-C3: 1.442
- N2-C4: 1.359
- C4=C5: 1.361
- C5-C6: 1.440
- C6=N7: 1.283
- N7-C8: 1.447
- C8-C9: 1.523
- C9=O10: 1.200
- C9-O11: 1.337

angle: value (degrees)
- C1-N2-C3: 116.0
- C1-N2-C4: 118.4
- C3-N2-C4: 122.2
- N2-C4-C5: 132.3
- C4-C5-C6: 130.8
- C5-C6-N7: 120.6
- C6-N7-C8: 117.6
- N7-C8-C9: 110.6
- C8-C9-O10: 122.9
- C8-C9-O11: 114.2
- O10-C9-O11: 122.8